## Effects of one substituent (computed, isolated molecules, 298.15 K, ±2 kJ/mol)

### Bond dissociation enthalpy

substituent,molecule,product,bond dissociation enthalpy (kJ/mol)
carbamoyl,NC(=O)COC(=O)NCF,[CH2]C(N)=O + [O]C(=O)NCF,360.3
methoxycarbonyl,COC(=O)COC(=O)NCF,[CH2]C(=O)OC + [O]C(=O)NCF,349.0
hydroxy,O=C(NCF)OCO,[O]C(=O)NCF + [CH2]O,397.0
isopropyl,CC(C)COC(=O)NCF,[CH2]C(C)C + [O]C(=O)NCF,382.0
aminomethyl,NCCOC(=O)NCF,[CH2]CN + [O]C(=O)NCF,381.4
vinyl,C=CCOC(=O)NCF,[CH2]C=C + [O]C(=O)NCF,315.4
methoxy,COCOC(=O)NCF,[CH2]OC + [O]C(=O)NCF,378.6
H,COC(=O)NCF,[CH3] + [O]C(=O)NCF,372.2

substituent,molecule,product,bond dissociation enthalpy (kJ/mol)
carboxy,NCc1cccc(C(=O)O)n1,NCc1[c]ccc(C(=O)O)n1 + [H],478.5
methylthio,CSc1cccc(CN)n1,CSc1cc[c]c(CN)n1 + [H],476.1
methoxy,COc1cccc(CN)n1,COc1cc[c]c(CN)n1 + [H],478.4
amino,NCc1cccc(N)n1,NCc1[c]ccc(N)n1 + [H],478.1
methoxycarbonyl,COC(=O)c1cccc(CN)n1,COC(=O)c1cc[c]c(CN)n1 + [H],473.1
hydroxy,NCc1cccc(O)n1,NCc1[c]ccc(O)n1 + [H],479.1
mercapto,NCc1cccc(S)n1,NCc1[c]ccc(S)n1 + [H],475.4
vinyl,C=Cc1cccc(CN)n1,C=Cc1cc[c]c(CN)n1 + [H],473.4

### Hydrolysis of the C(=O)-N bond with O

substituent,molecule,product,reaction enthalpy (kJ/mol)
fluoro,N#CC(F)NC(=O)c1ccccc1,N#CC(N)F + O=C(O)c1ccccc1,-2.0
methyl,CC(C#N)NC(=O)c1ccccc1,CC(N)C#N + O=C(O)c1ccccc1,12.0
tert-butyl,CC(C)(C)C(C#N)NC(=O)c1ccccc1,CC(C)(C)C(N)C#N + O=C(O)c1ccccc1,16.5
hydroxy,N#CC(O)NC(=O)c1ccccc1,N#CC(N)O + O=C(O)c1ccccc1,14.2
chloro,N#CC(Cl)NC(=O)c1ccccc1,N#CC(N)Cl + O=C(O)c1ccccc1,0.7
dimethylamino,CN(C)C(C#N)NC(=O)c1ccccc1,CN(C)C(N)C#N + O=C(O)c1ccccc1,11.9
methylthio,CSC(C#N)NC(=O)c1ccccc1,CSC(N)C#N + O=C(O)c1ccccc1,11.8
aminomethyl,N#CC(CN)NC(=O)c1ccccc1,N#CC(N)CN + O=C(O)c1ccccc1,14.9